Conformers of FC(F)(F)O[C@@H]1CC[C@@H]2CCCCC[C@@H]2SC1 (computed, gas phase, atoms numbered as in the SMILES, hydrogens last, from a machine-learned potential, ±0.4 kJ/mol)

{"conformer": "1", "shape": "F1-C2-O5-C6 62°; C2-O5-C6-C7 -129°", "delta_e_kj_per_mol": 0.0}
{"conformer": "2", "shape": "F1-C2-O5-C6 -44°; C2-O5-C6-C7 -68°", "delta_e_kj_per_mol": 2.5}
{"conformer": "3", "shape": "F1-C2-O5-C6 178°; C2-O5-C6-C7 -107°", "delta_e_kj_per_mol": 8.6}
{"conformer": "4", "shape": "F1-C2-O5-C6 -178°; C2-O5-C6-C7 -122°", "delta_e_kj_per_mol": 8.9}